Proton affinities, computed (isolated molecules, 298.15 K, from a machine-learned potential, ±1.8 kJ/mol)

CC(=O)C=C(O)O:

ion formed: atom; proton affinity (kJ/mol)
- CC(=[OH+])C=C(O)O: O; 880

CC(=O)C=C(O)P(C)C:

- CC(=O)C=C(O)[PH+](C)C: P; 926
- CC(=[OH+])C=C(O)P(C)C: O; 880

CC(=O)C=C(O)S:

- CC(=[OH+])C=C(O)S: O; 853